# Heats of reaction (calculated, gas phase, 298.15 K, ±0.03 eV)

reaction	type	reaction enthalpy (eV)	ΔG (eV)	log10 K
C#Cc1cccnc1O[N+](=O)[O-] + chlorine, ClCl → C#Cc1cc(Cl)cnc1O[N+](=O)[O-] + hydrogen chloride, Cl	chlorination of the aromatic ring	-1.179	-1.161	19.6
C#Cc1cccnc1O[N+](=O)[O-] + chlorine, ClCl → C#Cc1ccc(Cl)nc1O[N+](=O)[O-] + hydrogen chloride, Cl	chlorination of the aromatic ring	-1.274	-1.252	21.2
C[Si](C)(C)C1CCNCN1 + chlorine, ClCl → C[Si](C)(C)C1(Cl)CCNCN1 + hydrogen chloride, Cl	chlorination of a saturated carbon	-1.665	-1.627	27.5
C[Si](C)(C)C1CCNCN1 + chlorine, ClCl → C[Si](C)(CCl)C1CCNCN1 + hydrogen chloride, Cl	chlorination of a saturated carbon	-1.123	-1.096	18.5
CC(=O)NCC(F)F + chlorine, ClCl → CC(=O)NC(Cl)C(F)F + hydrogen chloride, Cl	chlorination of a saturated carbon	-1.096	-1.048	17.7
CC(=O)NCC(F)F + water, O → acetic acid, CC(=O)O + NCC(F)F	hydrolysis of the C(=O)-N bond	0.210	0.177	-3.0
NCc1nnc(NO)c(N)n1 + methane, C → methylamine, CN + Cc1nnc(NO)c(N)n1	exchange of groups with methane	0.170	0.079	-1.3
NCc1nnc(NO)c(N)n1 + chlorine, ClCl → Nc1nc(C(N)Cl)nnc1NO + hydrogen chloride, Cl	chlorination of a saturated carbon	-1.451	-1.412	23.9
CC(C)C=CC(F)(F)F + 1,3-butadiene, C=CC=C → CC(C)C1CC=CCC1C(F)(F)F	Diels-Alder reaction with 1,3-butadiene	-1.657	-0.971	16.4
CC(C)C=CC(F)(F)F + hydrogen bromide, Br → CC(C)C(Br)CC(F)(F)F	addition of hydrogen bromide to the C=C bond	-0.759	-0.255	4.3
CCCOc1cccc(OC)c1 + methane, C → ethane, CC + CCOc1cccc(OC)c1	exchange of groups with methane	0.115	0.074	-1.3
CCCOc1cccc(OC)c1 + chlorine, ClCl → CCCOc1cccc(OCCl)c1 + hydrogen chloride, Cl	chlorination of a saturated carbon	-1.308	-1.272	21.5